Conformers of CC(C)(C)CC(=O)OC(=O)CCc1ccccc1, computed (gas phase, atoms numbered as in the SMILES, hydrogens last, from a machine-learned potential, ±0.4 kJ/mol):

{"conformer": "1", "shape": "C1-C2-C5-C6 64°; C2-C5-C6-O7 -84°; C5-C6-O8-C9 167°; C6-O8-C9-O10 -30°; O8-C9-C11-C12 -109°", "relative_energy_kj_per_mol": 0.00}
{"conformer": "2", "shape": "C1-C2-C5-C6 -178°; C2-C5-C6-O7 -7°; C5-C6-O8-C9 -79°; C6-O8-C9-O10 -8°; O8-C9-C11-C12 -124°", "relative_energy_kj_per_mol": 0.32}
{"conformer": "3", "shape": "C1-C2-C5-C6 65°; C2-C5-C6-O7 -20°; C5-C6-O8-C9 -79°; C6-O8-C9-O10 -8°; O8-C9-C11-C12 -126°", "relative_energy_kj_per_mol": 0.64}
{"conformer": "4", "shape": "C1-C2-C5-C6 173°; C2-C5-C6-O7 20°; C5-C6-O8-C9 -46°; C6-O8-C9-O10 -18°; O8-C9-C11-C12 -47°", "relative_energy_kj_per_mol": 0.68}
{"conformer": "5", "shape": "C1-C2-C5-C6 54°; C2-C5-C6-O7 -100°; C5-C6-O8-C9 -135°; C6-O8-C9-O10 16°; O8-C9-C11-C12 -144°", "relative_energy_kj_per_mol": 1.04}